## Heats of reaction (computed, isolated molecules, 298.15 K, from a machine-learned potential, ±0.02 eV)

reaction,heat of reaction (eV),Gibbs energy of reaction (eV)
OCCC1CCSN1 + methane (C) ⇌ CCC1CCSN1 + methanol (CO),0.349,0.232
OCCC1CCSN1 ⇌ C=CC1CCSN1 + water (O),0.516,0.013
OCCC1CNCOC1 ⇌ O=CCC1CNCOC1 + hydrogen ([H][H]),0.698,0.275
OCCC1CNCOC1 + methane (C) ⇌ CC1CNCOC1 + ethanol (CCO),0.081,-0.058
OCCC1COC1 + methane (C) ⇌ CCC1COC1 + methanol (CO),0.246,0.089
OCCC1COC1 + chlorine (ClCl) ⇌ OCCC1COC1Cl + hydrogen chloride (Cl),-1.525,-1.552
OCCC1NC1CO ⇌ O=CCC1NC1CO + hydrogen ([H][H]),0.826,0.430
OCCC1NC1CO + chlorine (ClCl) ⇌ OCC1NC1CC(O)Cl + hydrogen chloride (Cl),-1.465,-1.443
OCCC1NCCCO1 + chlorine (ClCl) ⇌ OCCC1NCC(Cl)CO1 + hydrogen chloride (Cl),-1.064,-1.051
OCCC1NCCCO1 + chlorine (ClCl) ⇌ OC(Cl)CC1NCCCO1 + hydrogen chloride (Cl),-1.561,-1.515
OCCC1NCCN1 + chlorine (ClCl) ⇌ OCCC1(Cl)NCCN1 + hydrogen chloride (Cl),-1.598,-1.573
OCCC1NCCN1 ⇌ C=CC1NCCN1 + water (O),0.538,0.032
OCCN1CCCC1 ⇌ O=CCN1CCCC1 + hydrogen ([H][H]),0.861,0.458
OCCN1CCCC1 + methane (C) ⇌ CCN1CCCC1 + methanol (CO),0.335,0.239
OCCN1CCCN1 ⇌ O=CCN1CCCN1 + hydrogen ([H][H]),0.874,0.468
OCCN1CCCN1 + chlorine (ClCl) ⇌ OCCN1CCC(Cl)N1 + hydrogen chloride (Cl),-1.330,-1.302
OCCN1CCCNC1 ⇌ C=CN1CCCNC1 + water (O),0.242,-0.244
OCCN1CCCNC1 ⇌ O=CCN1CCCNC1 + hydrogen ([H][H]),0.858,0.455
OCCN1CCCOC1 + chlorine (ClCl) ⇌ OCCN1CCCOC1Cl + hydrogen chloride (Cl),-1.590,-1.564
OCCN1CCCOC1 + chlorine (ClCl) ⇌ OCC(Cl)N1CCCOC1 + hydrogen chloride (Cl),-1.386,-1.338
OCCNNC1CCC1 + methane (C) ⇌ ethanol (CCO) + CNNC1CCC1,0.294,0.162
OCCNNC1CCC1 ⇌ C=CNNC1CCC1 + water (O),0.255,-0.249
OCCOC1CCC1 + chlorine (ClCl) ⇌ OC(Cl)COC1CCC1 + hydrogen chloride (Cl),-1.433,-1.396
OCCOC1CCC1 ⇌ O=CCOC1CCC1 + hydrogen ([H][H]),0.886,0.483